## Deprotonation enthalpy by substituent, computed (isolated molecules, 298.15 K, from a machine-learned potential, ±0.6 kcal/mol)

substituent	molecule	product	deprotonation enthalpy (kcal/mol)
4-aminophenyl	Nc1ccc(C2CC(=O)NC2=O)cc1	Nc1ccc(C2CC(=O)[N-]C2=O)cc1	341.0
formyl	O=CC1CC(=O)NC1=O	O=CC1CC(=O)[N-]C1=O	334.6
4-nitrophenyl	O=C1CC(c2ccc([N+](=O)[O-])cc2)C(=O)N1	O=C1CC(c2ccc([N+](=O)[O-])cc2)C(=O)[N-]1	331.0
H	O=C1CCC(=O)N1	O=C1CCC(=O)[N-]1	343.0
isopropyl	CC(C)C1CC(=O)NC1=O	CC(C)C1CC(=O)[N-]C1=O	342.4
chloromethyl	O=C1CC(CCl)C(=O)N1	O=C1CC(CCl)C(=O)[N-]1	336.5
fluoro	O=C1CC(F)C(=O)N1	O=C1CC(F)C(=O)[N-]1	335.5
2-hydroxyethyl	O=C1CC(CCO)C(=O)N1	O=C1CC(CCO)C(=O)[N-]1	334.5